**Bonds broken and formed (calculated, gas phase, 298.15 K, bond dissociation enthalpies in kcal/mol, from a machine-learned potential, ±0.5 kcal/mol)**

O=C(O)N(O)S + hydrogen chloride (Cl) → O=C(O)N(O)Cl + hydrogen sulfide (S): ΔH 19.5 kcal/mol
  broken: N-S in O=C(O)N(O)S 46.1, Cl-H in hydrogen chloride (Cl) 103.0
  formed: N-Cl in O=C(O)N(O)Cl 38.7, S-H in hydrogen sulfide (S) 90.9

O=C(O)N(S)C1CCC1 + water (O) → hydroxycyclobutane (OC1CCC1) + O=C(O)NS: ΔH 7.9 kcal/mol
  broken: C-N in O=C(O)N(S)C1CCC1 74.8, O-H in water (O) 118.6
  formed: C-O in hydroxycyclobutane (OC1CCC1) 97.7, N-H in O=C(O)NS 87.8